Isomers of C8H11ClO, computed (isolated molecules, 298.15 K, machine-learned potential, ±0.2 kcal/mol)

| isomer | enthalpy above the lowest of these (kcal/mol) |
| --- | --- |
| C=C(C)/C=C/OCC(=C)Cl | 0.0 |
| C=C(C)/C=C\OCC(=C)Cl | 1.7 |